Computed positions (Å) and forces (eV/Å, ±0.009), a distorted molecule. Atoms in the order of the SMILES, hydrogens last

# S/C=C/C=N\CCl

Energy above the relaxed shape: 2.741 eV

Positions:
S1 -3.280 0.444 0.705
C2 -1.765 0.927 0.008
C3 -0.626 0.541 -0.120
C4 0.569 0.827 -0.613
N5 1.742 0.326 -0.729
C6 1.966 -0.996 -0.205
Cl7 1.995 -1.029 1.596
H8 -2.848 -0.707 1.233
H9 -1.827 1.888 -0.489
H10 -0.528 -0.695 0.541
H11 0.428 1.811 -1.055
H12 2.945 -1.343 -0.512
H13 1.203 -1.709 -0.513

Forces:
S1 0.546 -0.098 -0.100
C2 -8.075 5.334 -0.506
C3 4.872 -12.780 5.447
C4 3.272 3.862 -3.004
N5 -0.310 -0.414 0.384
C6 -0.049 -0.222 0.116
Cl7 0.028 0.022 -0.067
H8 0.076 -0.084 0.015
H9 -1.098 0.713 -0.037
H10 -0.215 3.004 -1.681
H11 0.937 0.619 -0.584
H12 0.007 0.034 -0.013
H13 0.009 0.011 0.029

Bond to hydrogen, length, relaxed length, force on H away from its neighbour:
S1–H8 1.338 1.338 0.103
C2–H9 1.084 1.084 0.712
C3–H10 1.405 1.081 -3.448
C4–H11 1.088 1.088 0.676
C6–H12 1.083 1.083 -0.001
C6–H13 1.089 1.089 -0.022